# Geometry, calculated (gas phase, Å, at the energy minimum)

36
C15H16N4O
H -1.948 2.323 -2.664
C 1.886 1.431 1.039
H 0.481 -2.014 4.882
C -0.225 -1.827 0.480
C 3.227 0.479 -0.723
O 0.228 1.497 -3.432
H -1.510 2.517 -0.958
C 3.058 0.815 0.619
H -0.642 -2.242 -2.291
H -0.035 2.167 0.471
C -0.029 1.582 -2.245
H 4.139 0.000 -1.051
H -1.197 -1.658 4.404
C -0.441 -1.284 1.770
N -1.234 -0.246 2.037
C -0.146 -1.455 4.192
C 2.223 0.754 -1.638
H -2.895 -1.196 -2.567
H 3.837 0.594 1.335
N 0.228 -1.823 2.841
H 0.444 -2.663 0.330
C -0.888 -1.190 -0.531
C -1.459 1.847 -1.816
H -3.276 0.797 -1.368
H 1.746 1.688 2.079
C -2.220 0.550 -1.458
H 0.540 -2.768 2.710
H -1.713 -0.208 -3.460
C 1.035 1.362 -1.221
C -1.694 -0.077 -0.193
C -1.995 -0.583 -2.479
H 0.021 -0.392 4.342
N -1.863 0.376 1.016
H 2.329 0.497 -2.682
N -0.888 -1.354 -1.892
C 0.876 1.705 0.122
SMILES: CNc1cc2c(nn1)[C@@H](CC(=O)c1ccccc1)CN2

33
C13H18OS
C 1.552 1.812 0.349
C 0.752 1.265 1.353
H 2.292 -0.869 -3.402
H -1.222 1.217 2.173
C 2.754 0.774 2.627
H -1.105 2.044 0.620
O -0.638 -0.017 -0.834
C -2.701 -0.207 0.401
C 2.935 1.842 0.481
H 1.766 -0.206 -1.839
H -3.115 -0.276 1.409
H 3.216 0.374 3.519
C -2.383 -1.395 -1.783
H 1.082 2.206 -0.542
H 0.761 0.327 3.282
C 1.648 -1.028 -2.540
H -2.755 -0.561 -2.382
H -0.772 -0.952 0.995
C -1.189 -0.075 0.478
H 4.616 1.347 1.725
H 1.917 -1.968 -2.063
H -0.476 -2.054 -1.019
H 3.541 2.270 -0.306
C -3.087 -1.427 -0.429
H -4.168 -1.473 -0.564
C -0.741 1.189 1.193
H -2.794 -2.334 0.107
C 1.370 0.748 2.491
C -0.892 -1.199 -1.572
C 3.541 1.321 1.620
H -3.099 0.701 -0.061
S -0.047 -1.081 -3.149
H -2.559 -2.316 -2.338
SMILES: CS[C@@H]1CCC[C@H](Cc2ccccc2)O1

49
C17H26N2O2S2
H 2.672 0.316 1.762
S -1.772 -0.884 -4.732
C 0.988 0.189 0.444
C 0.985 3.135 0.691
C -1.008 -1.807 -1.998
C -1.060 1.582 1.099
C -0.974 -1.743 -3.492
H 0.638 0.869 3.232
C -1.288 -0.024 3.598
C 2.263 0.885 0.921
H 2.043 2.445 2.407
C -0.928 -1.774 -5.938
N 1.295 -1.235 0.216
H -1.638 2.083 3.834
H -1.313 1.595 0.032
H 1.868 -1.682 0.918
H 1.427 -3.718 -3.101
O 1.829 -0.712 -2.173
H -0.894 -0.844 -1.502
C 0.202 -2.739 -1.730
C 0.025 0.061 2.825
C -0.351 2.904 1.396
H -1.099 -1.553 -6.977
C -2.370 1.483 1.892
C -0.121 -2.673 -3.997
H -0.903 -0.518 1.014
C -2.137 1.225 3.379
S 1.670 -1.804 -1.264
H 0.902 2.906 -0.375
H 3.081 2.851 1.070
H -0.187 3.013 2.471
C -0.076 -2.710 -5.413
N 0.457 -3.459 -2.978
H 0.042 -3.423 -0.898
H 2.981 0.785 0.106
H -1.095 -0.169 4.662
H -1.923 -2.271 -1.624
H -2.965 0.661 1.484
O 2.708 -2.779 -1.098
H -2.954 2.396 1.754
H -1.844 -0.901 3.252
C -0.249 0.299 1.341
C 2.141 2.361 1.323
H 0.593 -0.864 2.956
H 0.726 0.588 -0.536
H 0.538 -3.366 -6.009
H 1.217 4.199 0.754
H -3.096 1.120 3.888
H -1.043 3.701 1.115
SMILES: O=S(=O)(N[C@@H]1CCCC[C@@H]2CCCC[C@@H]21)[C@H]1Cc2sccc2N1